# Geometry and vibrations, computed (gas phase, Å, at the energy minimum)

## CC[C@@]12CCCCC[C@@H]1[C@H](C)C[C@@H](Br)[C@@H]2/C=N\O, C15H26BrNO

Vibrational wavenumbers, cm⁻¹: 47, 65, 74, 113, 129, 132, 155, 183, 193, 197, 209, 214, 226, 232, 280, 305, 315, 321, 340, 355, 382, 391, 402, 424, 444, 484, 496, 527, 538, 583, 617, 674, 692, 756, 780, 804, 830, 859, 860, 891, 908, 912, 927, 943, 960, 962, 988, 1001, 1022, 1032, 1052, 1062, 1090, 1096, 1103, 1116, 1125, 1138, 1148, 1175, 1177, 1198, 1209, 1222, 1228, 1248, 1266, 1291, 1304, 1308, 1318, 1323, 1338, 1339, 1342, 1353, 1372, 1377, 1381, 1385, 1395, 1399, 1403, 1405, 1406, 1417, 1420, 1422, 1483, 1485, 1490, 1492, 1496, 1501, 1502, 1507, 1511, 1516, 1518, 1708, 3001, 3012, 3014, 3015, 3031, 3031, 3038, 3039, 3040, 3046, 3062, 3065, 3070, 3073, 3075, 3084, 3086, 3093, 3098, 3103, 3108, 3113, 3118, 3122, 3170, 3844
Zero-point energy: 1036 kJ/mol
Entropy at 298.15 K (vibrations below 60 cm^-1 counted as 60): 571.5 J/(mol K)
Rotational constants (GHz): 0.412, 0.255, 0.221

44
CC[C@@]12CCCCC[C@@H]1[C@H](C)C[C@@H](Br)[C@@H]2/C=N\O
C -1.753 -0.044 -2.280
C -0.567 -0.852 -1.765
C -0.061 -0.576 -0.332
C 1.179 -1.471 -0.125
C 2.446 -1.128 -0.919
C 3.386 -0.163 -0.213
C 2.821 1.238 -0.051
C 1.490 1.297 0.697
C 0.246 0.947 -0.140
C -0.996 1.649 0.434
C -0.960 3.169 0.342
C -1.246 1.183 1.872
C -0.992 -0.318 2.009
Br -2.176 -1.056 3.391
C -1.184 -1.032 0.676
C -1.220 -2.520 0.849
N -2.020 -3.349 0.300
O -2.931 -2.711 -0.563
H -2.648 -0.199 -1.680
H -1.989 -0.363 -3.295
H -1.538 1.024 -2.317
H 0.269 -0.694 -2.448
H -0.820 -1.913 -1.826
H 1.444 -1.512 0.937
H 0.879 -2.485 -0.394
H 2.191 -0.728 -1.903
H 2.985 -2.058 -1.106
H 3.627 -0.567 0.776
H 4.328 -0.109 -0.763
H 3.551 1.850 0.483
H 2.694 1.698 -1.036
H 1.367 2.317 1.059
H 1.554 0.672 1.591
H 0.422 1.362 -1.140
H -1.851 1.327 -0.159
H -0.179 3.605 0.963
H -1.910 3.588 0.674
H -0.793 3.490 -0.687
H -0.609 1.727 2.573
H -2.278 1.405 2.143
H -0.002 -0.524 2.408
H -2.154 -0.734 0.280
H -0.519 -2.995 1.525
H -3.484 -3.445 -0.840

## CC[C@@]12CCCCC[C@H]1[C@@H](C)C[C@@H](Br)[C@@H]2/C=N\O, C15H26BrNO

Vibrational wavenumbers, cm⁻¹: 43, 65, 99, 117, 128, 131, 144, 177, 190, 201, 211, 218, 229, 252, 269, 277, 300, 310, 339, 364, 379, 405, 428, 442, 456, 488, 501, 505, 539, 570, 641, 693, 704, 756, 786, 809, 826, 851, 868, 891, 902, 910, 919, 940, 964, 973, 987, 998, 1015, 1037, 1049, 1068, 1087, 1107, 1107, 1122, 1122, 1138, 1142, 1169, 1185, 1196, 1206, 1225, 1230, 1241, 1265, 1294, 1295, 1315, 1325, 1326, 1341, 1342, 1343, 1350, 1369, 1373, 1376, 1387, 1391, 1398, 1399, 1405, 1407, 1412, 1421, 1429, 1483, 1489, 1491, 1493, 1501, 1506, 1508, 1511, 1514, 1516, 1524, 1707, 2988, 3008, 3010, 3015, 3019, 3029, 3036, 3037, 3045, 3047, 3051, 3061, 3067, 3074, 3077, 3079, 3090, 3097, 3099, 3108, 3113, 3118, 3132, 3142, 3154, 3842
Zero-point energy: 1037 kJ/mol
Entropy at 298.15 K (vibrations below 60 cm^-1 counted as 60): 569.2 J/(mol K)
Rotational constants (GHz): 0.436, 0.256, 0.210

44
CC[C@@]12CCCCC[C@H]1[C@@H](C)C[C@@H](Br)[C@@H]2/C=N\O
C -0.838 0.992 2.731
C -0.036 0.038 1.849
C -0.234 0.203 0.326
C -0.087 1.705 0.010
C 0.255 2.114 -1.427
C 1.759 2.199 -1.675
C 2.476 0.856 -1.707
C 2.221 -0.063 -0.512
C 0.795 -0.636 -0.472
C 0.777 -2.148 -0.122
C 1.689 -2.616 1.012
C -0.660 -2.645 0.126
C -1.646 -1.754 -0.591
Br -3.446 -2.521 -0.486
C -1.680 -0.323 -0.046
C -2.422 0.525 -1.039
N -3.263 1.455 -0.807
O -3.428 1.675 0.572
H -1.903 0.956 2.506
H -0.514 2.024 2.617
H -0.707 0.719 3.777
H -0.289 -0.980 2.139
H 1.028 0.165 2.070
H 0.702 2.102 0.656
H -1.002 2.204 0.325
H -0.202 1.442 -2.157
H -0.183 3.095 -1.614
H 1.944 2.713 -2.620
H 2.199 2.824 -0.892
H 2.182 0.316 -2.613
H 3.550 1.035 -1.793
H 2.925 -0.892 -0.593
H 2.467 0.449 0.422
H 0.447 -0.594 -1.510
H 1.136 -2.647 -1.028
H 2.736 -2.391 0.817
H 1.422 -2.172 1.968
H 1.602 -3.698 1.115
H -0.894 -2.649 1.192
H -0.766 -3.673 -0.219
H -1.441 -1.754 -1.661
H -2.268 -0.329 0.871
H -2.285 0.339 -2.099
H -4.119 2.341 0.584

## CC[C@@]12CCCCC[C@@H]1CCCOC2, C13H24O

Vibrational wavenumbers, cm⁻¹: 91, 110, 121, 153, 190, 204, 221, 258, 276, 284, 304, 323, 341, 364, 371, 428, 454, 468, 502, 542, 586, 603, 732, 778, 790, 798, 831, 848, 869, 883, 910, 933, 955, 971, 981, 986, 1008, 1034, 1041, 1066, 1080, 1094, 1108, 1124, 1136, 1147, 1166, 1174, 1194, 1229, 1240, 1256, 1260, 1271, 1301, 1309, 1314, 1324, 1329, 1334, 1361, 1371, 1377, 1387, 1390, 1394, 1400, 1402, 1407, 1415, 1417, 1421, 1482, 1487, 1488, 1491, 1494, 1497, 1503, 1507, 1509, 1515, 1520, 1525, 2994, 2996, 3006, 3010, 3014, 3014, 3020, 3026, 3031, 3035, 3041, 3046, 3058, 3060, 3063, 3065, 3071, 3072, 3076, 3078, 3090, 3095, 3110, 3124
Zero-point energy: 933 kJ/mol
Entropy at 298.15 K (vibrations below 60 cm^-1 counted as 60): 465.4 J/(mol K)
Rotational constants (GHz): 0.955, 0.612, 0.442

38
CC[C@@]12CCCCC[C@@H]1CCCOC2
C 1.713 0.629 2.672
C 1.373 -0.255 1.477
C 0.323 0.298 0.494
C 0.907 1.502 -0.267
C 1.894 1.197 -1.398
C 1.219 1.051 -2.758
C 0.339 -0.183 -2.906
C -0.693 -0.383 -1.797
C -0.086 -0.851 -0.462
C -0.996 -1.916 0.180
C -2.408 -1.433 0.514
C -2.500 -0.784 1.891
O -1.348 -0.050 2.258
C -0.879 0.847 1.270
H 2.510 0.172 3.257
H 2.059 1.618 2.372
H 0.851 0.751 3.326
H 1.025 -1.215 1.857
H 2.283 -0.461 0.907
H 1.389 2.147 0.469
H 0.088 2.099 -0.682
H 2.613 2.016 -1.461
H 2.477 0.301 -1.169
H 1.978 1.037 -3.542
H 0.612 1.945 -2.932
H -0.175 -0.128 -3.869
H 0.972 -1.075 -2.945
H -1.278 0.532 -1.665
H -1.402 -1.142 -2.136
H 0.844 -1.375 -0.713
H -1.065 -2.738 -0.536
H -0.536 -2.327 1.080
H -3.105 -2.273 0.503
H -2.756 -0.744 -0.258
H -3.388 -0.142 1.947
H -2.593 -1.552 2.659
H -0.578 1.761 1.786
H -1.683 1.122 0.578